Acidities of C#CPCC1CC1 (computed, gas phase, 298.15 K, machine-learned potential, ±1.8 kJ/mol)

{"ion_formed": "[C-]#CPCC1CC1", "atom": "C", "deprotonation_enthalpy_kj_per_mol": 1543.3}